**Effects of one substituent, calculated (isolated molecules, 298.15 K, from a machine-learned potential, ±0.5 kcal/mol)**

Bond dissociation enthalpy:

{"substituent": "cyclopropyl", "molecule": "NCc1ccc(C2CC2)o1", "product": "NCc1[c]cc(C2CC2)o1 + [H]", "bond_dissociation_enthalpy_kcal_per_mol": 119.1}
{"substituent": "dimethylamino", "molecule": "CN(C)c1ccc(CN)o1", "product": "CN(C)c1c[c]c(CN)o1 + [H]", "bond_dissociation_enthalpy_kcal_per_mol": 119.2}
{"substituent": "isopropyl", "molecule": "CC(C)c1ccc(CN)o1", "product": "CC(C)c1c[c]c(CN)o1 + [H]", "bond_dissociation_enthalpy_kcal_per_mol": 119.3}
{"substituent": "amino", "molecule": "NCc1ccc(N)o1", "product": "NCc1[c]cc(N)o1 + [H]", "bond_dissociation_enthalpy_kcal_per_mol": 119.4}
{"substituent": "hydroxy", "molecule": "NCc1ccc(O)o1", "product": "NCc1[c]cc(O)o1 + [H]", "bond_dissociation_enthalpy_kcal_per_mol": 119.5}
{"substituent": "tert-butyl", "molecule": "CC(C)(C)c1ccc(CN)o1", "product": "CC(C)(C)c1c[c]c(CN)o1 + [H]", "bond_dissociation_enthalpy_kcal_per_mol": 119.6}
{"substituent": "acetamido", "molecule": "CC(=O)Nc1ccc(CN)o1", "product": "CC(=O)Nc1c[c]c(CN)o1 + [H]", "bond_dissociation_enthalpy_kcal_per_mol": 119.6}
{"substituent": "methyl", "molecule": "Cc1ccc(CN)o1", "product": "Cc1c[c]c(CN)o1 + [H]", "bond_dissociation_enthalpy_kcal_per_mol": 119.6}
{"substituent": "mercapto", "molecule": "NCc1ccc(S)o1", "product": "NCc1[c]cc(S)o1 + [H]", "bond_dissociation_enthalpy_kcal_per_mol": 119.7}
{"substituent": "bromo", "molecule": "NCc1ccc(Br)o1", "product": "NCc1[c]cc(Br)o1 + [H]", "bond_dissociation_enthalpy_kcal_per_mol": 119.8}
{"substituent": "phenyl", "molecule": "NCc1ccc(-c2ccccc2)o1", "product": "NCc1[c]cc(-c2ccccc2)o1 + [H]", "bond_dissociation_enthalpy_kcal_per_mol": 119.8}
{"substituent": "vinyl", "molecule": "C=Cc1ccc(CN)o1", "product": "C=Cc1c[c]c(CN)o1 + [H]", "bond_dissociation_enthalpy_kcal_per_mol": 119.8}
{"substituent": "fluoro", "molecule": "NCc1ccc(F)o1", "product": "NCc1[c]cc(F)o1 + [H]", "bond_dissociation_enthalpy_kcal_per_mol": 119.9}
{"substituent": "H", "molecule": "2-aminomethylfuran (NCc1ccco1)", "product": "NCc1[c]cco1 + [H]", "bond_dissociation_enthalpy_kcal_per_mol": 119.9}
{"substituent": "chloro", "molecule": "NCc1ccc(Cl)o1", "product": "NCc1[c]cc(Cl)o1 + [H]", "bond_dissociation_enthalpy_kcal_per_mol": 119.9}
{"substituent": "acetyl", "molecule": "CC(=O)c1ccc(CN)o1", "product": "CC(=O)c1c[c]c(CN)o1 + [H]", "bond_dissociation_enthalpy_kcal_per_mol": 120.0}
{"substituent": "formyl", "molecule": "NCc1ccc(C=O)o1", "product": "NCc1[c]cc(C=O)o1 + [H]", "bond_dissociation_enthalpy_kcal_per_mol": 120.0}
{"substituent": "carboxy", "molecule": "NCc1ccc(C(=O)O)o1", "product": "NCc1[c]cc(C(=O)O)o1 + [H]", "bond_dissociation_enthalpy_kcal_per_mol": 120.2}
{"substituent": "methylsulfonyl", "molecule": "CS(=O)(=O)c1ccc(CN)o1", "product": "CS(=O)(=O)c1c[c]c(CN)o1 + [H]", "bond_dissociation_enthalpy_kcal_per_mol": 120.2}
{"substituent": "nitro", "molecule": "NCc1ccc([N+](=O)[O-])o1", "product": "NCc1[c]cc([N+](=O)[O-])o1 + [H]", "bond_dissociation_enthalpy_kcal_per_mol": 120.4}

Hydrogenation of the C=C bond with [H][H]:

{"substituent": "fluoro", "molecule": "C=CC(F)OC(=O)CC#CC", "product": "CC#CCC(=O)OC(F)CC", "reaction_enthalpy_kcal_per_mol": -33.2}
{"substituent": "acetamido", "molecule": "C=CC(NC(C)=O)OC(=O)CC#CC", "product": "CC#CCC(=O)OC(CC)NC(C)=O", "reaction_enthalpy_kcal_per_mol": -32.8}
{"substituent": "bromo", "molecule": "C=CC(Br)OC(=O)CC#CC", "product": "CC#CCC(=O)OC(Br)CC", "reaction_enthalpy_kcal_per_mol": -32.2}
{"substituent": "formyl", "molecule": "C=CC(C=O)OC(=O)CC#CC", "product": "CC#CCC(=O)OC(C=O)CC", "reaction_enthalpy_kcal_per_mol": -32.1}
{"substituent": "hydroxymethyl", "molecule": "C=CC(CO)OC(=O)CC#CC", "product": "CC#CCC(=O)OC(CC)CO", "reaction_enthalpy_kcal_per_mol": -31.8}
{"substituent": "H", "molecule": "C=CCOC(=O)CC#CC", "product": "CC#CCC(=O)OCCC", "reaction_enthalpy_kcal_per_mol": -31.8}